Isomers (computed, isolated molecules, 298.15 K):

**C15H11ClO2 (±1.2 kJ/mol)**

{"isomer": "C=C/C=C(\\C(=O)c1ccco1)c1ccc(Cl)cc1", "delta_h_relative_to_the_lowest_isomer_listed_kj_per_mol": 3.0}
{"isomer": "C=C/C=C(/C(=O)c1ccco1)c1ccc(Cl)cc1", "delta_h_relative_to_the_lowest_isomer_listed_kj_per_mol": 0.0}

**C8H13F3Si (±0.9 kJ/mol)**

{"isomer": "C[Si](C)(C)/C=C\\C=C/C(F)(F)F", "delta_h_relative_to_the_lowest_isomer_listed_kj_per_mol": 14.2}
{"isomer": "C[Si](C)(C)/C=C/C=C\\C(F)(F)F", "delta_h_relative_to_the_lowest_isomer_listed_kj_per_mol": 7.1}
{"isomer": "C[Si](C)(C)/C=C\\C=C\\C(F)(F)F", "delta_h_relative_to_the_lowest_isomer_listed_kj_per_mol": 2.9}
{"isomer": "C[Si](C)(C)/C=C/C=C/C(F)(F)F", "delta_h_relative_to_the_lowest_isomer_listed_kj_per_mol": 0.0}

**C8H9NO2 (±0.9 kJ/mol)**

{"isomer": "CC#C[C@@H]1C[C@H]1/C=C\\[N+](=O)[O-]", "delta_h_relative_to_the_lowest_isomer_listed_kj_per_mol": 4.5}
{"isomer": "CC#C[C@@H]1C[C@@H]1/C=C\\[N+](=O)[O-]", "delta_h_relative_to_the_lowest_isomer_listed_kj_per_mol": 2.3}
{"isomer": "CC#C[C@@H]1C[C@H]1/C=C/[N+](=O)[O-]", "delta_h_relative_to_the_lowest_isomer_listed_kj_per_mol": 1.1}
{"isomer": "CC#C[C@@H]1C[C@@H]1/C=C/[N+](=O)[O-]", "delta_h_relative_to_the_lowest_isomer_listed_kj_per_mol": 0.0}

**C8H8N2O2 (±2 kJ/mol)**

{"isomer": "C=C/C=C/c1cc(/C=N\\O)on1", "delta_h_relative_to_the_lowest_isomer_listed_kj_per_mol": 425.4}
{"isomer": "CC(=O)c1ccc(/C=N/O)cn1", "delta_h_relative_to_the_lowest_isomer_listed_kj_per_mol": 198.9}
{"isomer": "C=Cc1ccc(OC(C)=O)nn1", "delta_h_relative_to_the_lowest_isomer_listed_kj_per_mol": 176.4}
{"isomer": "CC(=O)c1ccc(C(C)=O)nn1", "delta_h_relative_to_the_lowest_isomer_listed_kj_per_mol": 143.1}
{"isomer": "NC(=O)CC(=O)c1ccccn1", "delta_h_relative_to_the_lowest_isomer_listed_kj_per_mol": 0.0}

**C10H13NO2S (±1 kJ/mol)**

{"isomer": "C/N=C(\\C[S@@](C)=O)Oc1ccccc1", "delta_h_relative_to_the_lowest_isomer_listed_kj_per_mol": 2.0}
{"isomer": "C/N=C(/C[S@@](C)=O)Oc1ccccc1", "delta_h_relative_to_the_lowest_isomer_listed_kj_per_mol": 0.0}

**C16H22FN3O2S (±1.4 kJ/mol)**

{"isomer": "CCS[C@@]12CCCC[C@@]1(CO)[C@@H](C(=O)c1nnc(C)c(F)n1)C2", "delta_h_relative_to_the_lowest_isomer_listed_kj_per_mol": 55.9}
{"isomer": "CCS[C@@]12CCCC[C@@]1(CO)[C@H](C(=O)c1nnc(C)c(F)n1)C2", "delta_h_relative_to_the_lowest_isomer_listed_kj_per_mol": 54.9}
{"isomer": "CCS[C@@]12CCCC[C@]1(CO)[C@H](C(=O)c1nnc(C)c(F)n1)C2", "delta_h_relative_to_the_lowest_isomer_listed_kj_per_mol": 1.5}
{"isomer": "CCS[C@@]12CCCC[C@]1(CO)[C@@H](C(=O)c1nnc(C)c(F)n1)C2", "delta_h_relative_to_the_lowest_isomer_listed_kj_per_mol": 0.0}

**C13H20F3NO3 (±1.3 kJ/mol)**

{"isomer": "CN(C)[C@@H](C#C[C@]1(O)CCCO[C@@H]1CF)[C@@H](O)C(F)F", "delta_h_relative_to_the_lowest_isomer_listed_kj_per_mol": 9.2}
{"isomer": "CN(C)[C@@H](C#C[C@@]1(O)CCCO[C@@H]1CF)[C@@H](O)C(F)F", "delta_h_relative_to_the_lowest_isomer_listed_kj_per_mol": 5.0}
{"isomer": "CN(C)[C@@H](C#C[C@@]1(O)CCCO[C@H]1CF)[C@@H](O)C(F)F", "delta_h_relative_to_the_lowest_isomer_listed_kj_per_mol": 3.1}
{"isomer": "CN(C)[C@@H](C#C[C@@]1(O)CCCO[C@H]1CF)[C@H](O)C(F)F", "delta_h_relative_to_the_lowest_isomer_listed_kj_per_mol": 0.0}

**C9H9N3O2 (±1 kJ/mol)**

{"isomer": "NC(=O)/C=N\\C(=O)Cc1ccncc1", "delta_h_relative_to_the_lowest_isomer_listed_kj_per_mol": 6.1}
{"isomer": "NC(=O)/C=N/C(=O)Cc1ccncc1", "delta_h_relative_to_the_lowest_isomer_listed_kj_per_mol": 0.0}